# Calculated geometry and vibrations (gas phase, Å, at the energy minimum)

## CC(C)[C@H]1CCC[C@@H](C#N)O1, C9H15NO

Harmonic vibrations (cm^-1): 54, 110, 114, 124, 194, 227, 242, 259, 310, 331, 384, 406, 421, 450, 485, 542, 549, 592, 834, 845, 883, 904, 933, 934, 940, 977, 1004, 1034, 1078, 1097, 1116, 1137, 1164, 1183, 1203, 1218, 1242, 1287, 1310, 1332, 1338, 1355, 1371, 1384, 1397, 1398, 1407, 1420, 1427, 1480, 1488, 1496, 1501, 1503, 1513, 1524, 2300, 2945, 2984, 3027, 3028, 3031, 3036, 3039, 3054, 3092, 3101, 3103, 3108, 3108, 3126, 3142
Zero-point energy: 602.2 kJ/mol
Entropy at 298.15 K (vibrations below 60 cm^-1 counted as 60): 433.5 J/(mol K)
Rotational constants (GHz): 1.743, 0.753, 0.551

26
CC(C)[C@H]1CCC[C@@H](C#N)O1
C -2.373 0.397 1.454
C -1.506 0.842 0.281
C -1.297 2.351 0.319
C -0.170 0.113 0.276
C -0.276 -1.403 0.216
C 1.105 -2.040 0.099
C 1.878 -1.430 -1.062
C 1.864 0.087 -0.914
C 2.542 0.740 -2.042
N 3.107 1.217 -2.930
O 0.548 0.593 -0.865
H -3.289 0.985 1.485
H -1.850 0.552 2.400
H -2.654 -0.652 1.390
H -2.011 0.580 -0.654
H -0.771 2.637 1.234
H -2.256 2.868 0.312
H -0.711 2.692 -0.530
H 0.394 0.400 1.178
H -0.887 -1.669 -0.651
H -0.782 -1.774 1.107
H 1.021 -3.118 -0.029
H 1.660 -1.871 1.027
H 1.406 -1.681 -2.013
H 2.908 -1.784 -1.092
H 2.401 0.368 0.003

## N#C[C@H]1CCC[C@@H](C(=O)c2ocnc2NN)S1, C10H12N4O2S

Harmonic vibrations (cm^-1): 16, 36, 83, 87, 114, 129, 144, 173, 199, 206, 215, 247, 281, 314, 343, 347, 349, 413, 443, 495, 519, 560, 592, 606, 618, 635, 710, 737, 752, 786, 807, 840, 858, 882, 925, 945, 950, 965, 969, 1012, 1064, 1108, 1115, 1125, 1152, 1192, 1194, 1226, 1240, 1262, 1283, 1304, 1326, 1330, 1335, 1352, 1378, 1392, 1403, 1453, 1473, 1485, 1503, 1506, 1542, 1640, 1692, 1698, 2282, 3041, 3042, 3054, 3058, 3077, 3090, 3095, 3114, 3278, 3474, 3568, 3590
Zero-point energy: 591.2 kJ/mol
Entropy at 298.15 K (vibrations below 60 cm^-1 counted as 60): 526.4 J/(mol K)
Rotational constants (GHz): 0.766, 0.328, 0.300

29
N#C[C@H]1CCC[C@@H](C(=O)c2ocnc2NN)S1
N -1.174 1.876 -1.178
C -1.714 0.869 -0.991
C -2.378 -0.413 -0.737
C -2.232 -1.389 -1.907
C -0.789 -1.812 -2.144
C -0.154 -2.508 -0.941
C -0.134 -1.666 0.331
C 0.831 -0.489 0.240
O 1.433 -0.230 -0.799
C 1.028 0.352 1.380
O 0.511 0.092 2.639
C 0.824 1.178 3.346
N 1.474 2.106 2.715
C 1.626 1.592 1.442
N 2.292 2.248 0.467
N 2.448 3.646 0.518
S -1.804 -1.134 0.829
H -3.433 -0.203 -0.556
H -2.853 -2.256 -1.677
H -2.633 -0.917 -2.806
H -0.762 -2.495 -2.994
H -0.190 -0.943 -2.413
H 0.875 -2.772 -1.188
H -0.694 -3.430 -0.721
H 0.177 -2.277 1.182
H 0.520 1.192 4.378
H 2.188 1.861 -0.459
H 3.139 3.853 1.227
H 1.577 4.069 0.819

## COC(=O)[C@]1(OC)C[C@H](NO)[C@H](C[C@]23CCCC[C@@H]2CSCO3)O1, C16H27NO6S

Harmonic vibrations (cm^-1): 23, 33, 42, 50, 61, 81, 95, 113, 116, 131, 147, 159, 168, 176, 191, 196, 227, 237, 262, 268, 288, 303, 322, 325, 334, 339, 366, 376, 390, 425, 442, 446, 462, 481, 510, 525, 531, 563, 593, 632, 723, 727, 734, 765, 766, 789, 822, 842, 850, 869, 878, 884, 889, 901, 950, 956, 968, 969, 989, 996, 997, 1027, 1046, 1057, 1067, 1084, 1089, 1095, 1104, 1112, 1115, 1139, 1144, 1162, 1176, 1185, 1186, 1188, 1202, 1215, 1223, 1238, 1241, 1245, 1273, 1276, 1285, 1292, 1298, 1304, 1325, 1330, 1341, 1346, 1349, 1357, 1372, 1374, 1385, 1391, 1393, 1395, 1402, 1432, 1473, 1476, 1479, 1488, 1491, 1495, 1496, 1500, 1502, 1504, 1504, 1508, 1517, 1519, 1524, 1810, 3014, 3020, 3029, 3030, 3035, 3036, 3040, 3047, 3052, 3065, 3067, 3072, 3078, 3085, 3088, 3091, 3102, 3110, 3125, 3125, 3126, 3148, 3149, 3155, 3179, 3467, 3838
Zero-point energy: 1146.1 kJ/mol
Entropy at 298.15 K (vibrations below 60 cm^-1 counted as 60): 681.5 J/(mol K)
Rotational constants (GHz): 0.341, 0.149, 0.124

51
COC(=O)[C@]1(OC)C[C@H](NO)[C@H](C[C@]23CCCC[C@@H]2CSCO3)O1
C 3.726 -2.079 3.086
O 2.700 -1.250 2.524
C 2.745 0.031 2.922
O 3.572 0.470 3.674
C 1.556 0.818 2.354
O 1.664 2.177 2.627
C 2.733 2.840 1.959
C 0.220 0.334 2.955
C -0.531 -0.235 1.747
N -0.288 -1.659 1.528
O -0.687 -2.346 2.731
C 0.095 0.565 0.605
C -0.007 0.041 -0.815
C -1.195 0.606 -1.604
C -2.543 0.378 -0.924
C -2.923 -1.097 -0.850
C -2.970 -1.696 -2.252
C -1.651 -1.473 -2.984
C -1.254 0.005 -3.020
C 0.039 0.175 -3.813
S 0.722 1.860 -3.689
C -0.699 2.617 -2.870
O -1.025 2.043 -1.635
O 1.489 0.554 0.972
H 4.705 -1.713 2.791
H 3.549 -3.070 2.686
H 3.656 -2.081 4.170
H 2.642 2.724 0.880
H 3.698 2.463 2.296
H 2.642 3.888 2.225
H -0.286 1.202 3.371
H 0.343 -0.413 3.735
H -1.606 -0.088 1.830
H 0.721 -1.789 1.516
H -1.333 -2.974 2.404
H -0.273 1.595 0.647
H -0.029 -1.047 -0.804
H 0.903 0.359 -1.325
H -3.291 0.920 -1.508
H -2.528 0.841 0.062
H -3.892 -1.202 -0.362
H -2.195 -1.638 -0.240
H -3.195 -2.762 -2.207
H -3.778 -1.223 -2.818
H -0.860 -2.052 -2.500
H -1.720 -1.839 -4.011
H -2.055 0.535 -3.546
H 0.802 -0.506 -3.432
H -0.138 -0.071 -4.859
H -1.553 2.609 -3.551
H -0.419 3.649 -2.675

## COC(=O)[C@]1(OC)C[C@H](NO)[C@H](C[C@@]23CCCC[C@H]2CSCO3)O1, C16H27NO6S

Harmonic vibrations (cm^-1): 12, 20, 53, 54, 71, 79, 110, 116, 119, 122, 167, 168, 181, 181, 206, 213, 225, 245, 271, 287, 300, 316, 323, 333, 348, 352, 383, 389, 429, 433, 450, 466, 480, 504, 512, 527, 550, 564, 584, 599, 715, 722, 726, 736, 764, 803, 816, 839, 846, 872, 880, 889, 904, 922, 934, 948, 953, 972, 990, 996, 1004, 1022, 1039, 1052, 1074, 1093, 1097, 1099, 1112, 1114, 1119, 1140, 1152, 1156, 1172, 1176, 1184, 1187, 1191, 1210, 1224, 1233, 1241, 1261, 1267, 1277, 1287, 1291, 1292, 1299, 1334, 1336, 1341, 1351, 1357, 1372, 1372, 1375, 1386, 1391, 1393, 1397, 1415, 1433, 1479, 1482, 1485, 1491, 1494, 1495, 1497, 1502, 1502, 1506, 1506, 1507, 1514, 1516, 1534, 1756, 3017, 3020, 3022, 3022, 3032, 3033, 3039, 3043, 3055, 3063, 3068, 3069, 3075, 3080, 3082, 3084, 3088, 3096, 3105, 3116, 3122, 3145, 3150, 3170, 3181, 3491, 3739
Zero-point energy: 1147.0 kJ/mol
Entropy at 298.15 K (vibrations below 60 cm^-1 counted as 60): 671.2 J/(mol K)
Rotational constants (GHz): 0.363, 0.151, 0.134

51
COC(=O)[C@]1(OC)C[C@H](NO)[C@H](C[C@@]23CCCC[C@H]2CSCO3)O1
C 4.082 -2.505 -0.372
O 3.142 -1.663 -1.049
C 3.341 -0.365 -0.872
O 4.269 0.097 -0.244
C 2.301 0.491 -1.625
O 2.643 0.537 -2.987
C 3.896 1.145 -3.257
C 2.139 1.855 -0.964
C 1.079 1.550 0.081
N 1.683 0.738 1.135
O 2.689 1.509 1.801
C 0.153 0.654 -0.742
C -0.737 -0.338 -0.013
C -1.946 0.268 0.705
C -2.917 0.970 -0.246
C -3.598 0.009 -1.215
C -4.334 -1.086 -0.452
C -3.408 -1.793 0.532
C -2.730 -0.805 1.484
C -1.898 -1.558 2.517
S -0.882 -0.444 3.544
C -1.598 1.111 2.961
O -1.442 1.308 1.583
O 1.046 -0.122 -1.562
H 5.093 -2.294 -0.708
H 3.795 -3.519 -0.624
H 4.019 -2.342 0.701
H 3.939 2.165 -2.870
H 3.991 1.167 -4.338
H 4.725 0.575 -2.833
H 1.746 2.547 -1.709
H 3.057 2.248 -0.542
H 0.575 2.440 0.459
H 0.996 0.565 1.861
H 3.500 1.108 1.466
H -0.445 1.293 -1.398
H -0.122 -0.895 0.694
H -1.076 -1.054 -0.763
H -3.675 1.456 0.375
H -2.395 1.765 -0.777
H -4.295 0.562 -1.846
H -2.859 -0.437 -1.885
H -4.770 -1.809 -1.142
H -5.163 -0.636 0.103
H -2.647 -2.359 -0.011
H -3.969 -2.518 1.125
H -3.532 -0.278 2.011
H -2.557 -2.137 3.162
H -1.216 -2.251 2.025
H -1.043 1.903 3.458
H -2.644 1.171 3.264

## COC(=O)[C@]1(OC)C[C@H](NO)[C@@H](C[C@]23CCCC[C@H]2CSCO3)O1, C16H27NO6S

Harmonic vibrations (cm^-1): 12, 17, 41, 43, 67, 77, 90, 95, 114, 131, 137, 155, 159, 170, 189, 199, 209, 223, 262, 282, 289, 309, 324, 328, 344, 354, 356, 385, 390, 408, 427, 436, 449, 468, 506, 530, 583, 598, 615, 643, 663, 680, 738, 742, 769, 799, 806, 819, 835, 854, 864, 882, 894, 908, 930, 943, 957, 969, 989, 997, 1010, 1030, 1050, 1058, 1068, 1094, 1099, 1100, 1110, 1113, 1132, 1140, 1153, 1159, 1178, 1182, 1184, 1186, 1202, 1206, 1215, 1223, 1238, 1247, 1266, 1284, 1287, 1293, 1296, 1302, 1322, 1324, 1339, 1348, 1360, 1373, 1375, 1383, 1388, 1390, 1396, 1401, 1412, 1429, 1467, 1473, 1474, 1479, 1485, 1489, 1491, 1496, 1496, 1496, 1502, 1506, 1507, 1508, 1513, 1796, 3010, 3024, 3029, 3032, 3035, 3041, 3042, 3044, 3054, 3066, 3066, 3067, 3074, 3080, 3088, 3094, 3099, 3101, 3118, 3126, 3127, 3150, 3151, 3162, 3182, 3486, 3835
Zero-point energy: 1144.6 kJ/mol
Entropy at 298.15 K (vibrations below 60 cm^-1 counted as 60): 685.1 J/(mol K)
Rotational constants (GHz): 0.297, 0.163, 0.136

51
COC(=O)[C@]1(OC)C[C@H](NO)[C@@H](C[C@]23CCCC[C@H]2CSCO3)O1
C 4.440 2.241 0.461
O 3.299 1.592 -0.115
C 2.580 2.368 -0.930
O 2.839 3.518 -1.176
C 1.401 1.622 -1.559
O 1.827 0.896 -2.688
C 2.753 -0.157 -2.451
C 0.298 2.541 -2.039
C -0.887 1.580 -2.014
N -2.228 2.141 -1.999
O -2.279 3.192 -1.019
C -0.613 0.756 -0.758
C -1.125 -0.670 -0.840
C -1.422 -1.358 0.504
C -2.684 -0.730 1.097
C -3.031 -1.250 2.484
C -1.864 -1.023 3.432
C -0.629 -1.739 2.905
C -0.245 -1.284 1.496
C 0.974 -2.055 0.986
S 0.618 -3.816 0.757
C -0.830 -3.563 -0.297
O -1.807 -2.726 0.264
O 0.819 0.786 -0.586
H 4.928 1.485 1.064
H 5.103 2.603 -0.320
H 4.123 3.080 1.075
H 3.754 0.229 -2.262
H 2.441 -0.772 -1.609
H 2.763 -0.754 -3.358
H 0.523 2.952 -3.019
H 0.147 3.348 -1.326
H -0.856 0.930 -2.891
H -2.373 2.628 -2.877
H -3.047 2.952 -0.498
H -1.046 1.286 0.093
H -2.063 -0.663 -1.402
H -0.399 -1.228 -1.430
H -3.498 -0.915 0.394
H -2.541 0.352 1.152
H -3.931 -0.749 2.845
H -3.253 -2.317 2.426
H -2.105 -1.382 4.433
H -1.666 0.051 3.516
H 0.225 -1.569 3.564
H -0.815 -2.813 2.896
H 0.053 -0.232 1.548
H 1.341 -1.630 0.055
H 1.781 -2.002 1.717
H -0.499 -3.195 -1.269
H -1.293 -4.537 -0.429

## CC(=O)C(=C=O)Cc1ccc(Cl)cc1, C11H9ClO2

Harmonic vibrations (cm^-1): 19, 32, 42, 55, 103, 118, 146, 177, 252, 277, 320, 366, 404, 416, 435, 513, 529, 553, 600, 642, 644, 672, 709, 754, 821, 843, 861, 896, 965, 977, 990, 1036, 1046, 1084, 1119, 1124, 1193, 1199, 1231, 1305, 1311, 1336, 1338, 1392, 1404, 1442, 1473, 1476, 1490, 1531, 1622, 1646, 1726, 2171, 3044, 3060, 3114, 3115, 3168, 3170, 3196, 3211, 3214
Zero-point energy: 449.3 kJ/mol
Entropy at 298.15 K (vibrations below 60 cm^-1 counted as 60): 492.8 J/(mol K)
Rotational constants (GHz): 1.205, 0.292, 0.263

23
CC(=O)C(=C=O)Cc1ccc(Cl)cc1
C -3.204 -0.760 -1.384
C -1.799 -0.236 -1.527
O -1.028 -0.673 -2.360
C -1.363 0.838 -0.621
C -2.212 1.313 0.276
O -2.953 1.738 1.058
C 0.058 1.364 -0.690
C 1.022 0.530 0.115
C 1.345 0.887 1.422
C 2.204 0.107 2.188
C 2.741 -1.045 1.632
Cl 3.809 -2.028 2.577
C 2.439 -1.421 0.330
C 1.580 -0.630 -0.423
H -3.340 -1.204 -0.397
H -3.928 0.049 -1.489
H -3.383 -1.511 -2.146
H 0.089 2.399 -0.352
H 0.337 1.347 -1.744
H 0.927 1.789 1.852
H 2.457 0.386 3.200
H 2.872 -2.319 -0.084
H 1.327 -0.919 -1.434